Reaction enthalpies from bond strengths (computed, isolated molecules, 298.15 K, bond dissociation enthalpies in kJ/mol, from a machine-learned potential, ±2 kJ/mol):

CSCNc1cccc(C=O)c1 + CCl (chloromethane) -> C (methane) + CSCNc1cc(Cl)cc(C=O)c1: ΔH -19 kJ/mol
  broken: H-C in CSCNc1cccc(C=O)c1 472, C-Cl in CCl (chloromethane) 350
  formed: H-C in C (methane) 438, C-Cl in CSCNc1cc(Cl)cc(C=O)c1 403

CSCNc1cccc(CN)c1 + C (methane) -> CCN (ethylamine) + CSCNc1ccccc1: ΔH 21 kJ/mol
  broken: C-C in CSCNc1cccc(CN)c1 398, C-H in C (methane) 438
  formed: C-C in CCN (ethylamine) 345, C-H in CSCNc1ccccc1 470